Enthalpies of homolysis of COC(N)C(=O)NCO (computed, isolated molecules, 298.15 K, from a machine-learned potential, ±2 kJ/mol)

bond,radicals formed,enthalpy of homolysis (kJ/mol)
C-O,methoxy radical (C[O]) + N[CH]C(=O)NCO,317.6
C-N,CO[CH]C(=O)NCO + amino radical ([NH2]),335.5
C-O,methyl radical ([CH3]) + NC([O])C(=O)NCO,348.7
C-H,CO[C](N)C(=O)NCO + hydrogen atom ([H]),350.6
C-C,CO[CH]N + O=[C]NCO,355.2
C-O,[CH2]NC(=O)C(N)OC + hydroxyl radical ([OH]),385.6
C-H,COC(N)C(=O)N[CH]O + hydrogen atom ([H]),390.2
C-H,[CH2]OC(N)C(=O)NCO + hydrogen atom ([H]),408.5
C-N,COC(N)[C]=O + [NH]CO,418.6
N-H,COC([NH])C(=O)NCO + hydrogen atom ([H]),421.2
C-N,COC(N)C([NH])=O + [CH2]O,421.4
O-H,COC(N)C(=O)NC[O] + hydrogen atom ([H]),450.1
N-H,COC(N)C(=O)[N]CO + hydrogen atom ([H]),466.5